# Calculated geometry (isolated molecules, Å, at the energy minimum)

## COc1ccc(CC(=O)C#N)cc1, C10H9NO2

22
COc1ccc(CC(=O)C#N)cc1 C10H9NO2
O 0.332 2.197 2.072
N -2.813 -1.392 -2.558
H 1.749 2.254 -0.008
C -0.215 -1.442 -3.021
C -0.296 -0.991 0.347
C 0.347 1.169 1.187
H -1.552 1.953 2.907
C 0.605 -1.886 -1.838
H -1.046 -0.154 2.169
C -0.507 2.057 3.203
O 0.225 -1.121 -4.095
H 1.909 0.490 -1.740
H 0.204 -2.832 -1.472
H -0.382 2.966 3.781
H -0.881 -1.894 0.457
H 1.624 -2.037 -2.187
C 1.180 1.339 0.077
H -0.212 1.197 3.807
C 1.266 0.348 -0.882
C -0.394 0.000 1.323
C 0.531 -0.836 -0.756
C -1.675 -1.386 -2.772

Rotational constants (GHz): 1.761, 0.418, 0.378

## C=C(CC)CO/C=C/OC, C8H14O2

24
C=C(CC)CO/C=C/OC C8H14O2
H -0.420 -0.147 -1.204
H -0.436 1.373 2.055
H 1.476 -3.717 -1.221
H 1.710 0.839 -1.481
H -1.142 -1.406 -0.184
H -2.345 0.531 -0.237
H -1.635 3.327 1.989
C -0.792 0.838 1.190
H 3.368 0.393 -1.860
O -2.901 1.987 1.044
C -0.228 -0.836 -0.372
H 2.558 -0.775 0.195
C 0.908 -1.755 -0.704
C 2.276 -1.142 -0.794
C 2.350 0.013 -1.790
H 2.038 -0.308 -2.784
C 0.676 -3.048 -0.936
C -1.985 1.068 0.625
H -0.317 -3.466 -0.847
H -3.368 3.406 2.385
O 0.126 -0.083 0.776
H 2.989 -1.920 -1.067
C -2.537 2.740 2.180
H -2.366 2.090 3.041

Rotational constants (GHz): 2.952, 0.527, 0.486

## C#C[C@@]1(OC(F)(F)F)CCC[C@@H](C=O)CC1, C11H13F3O2

29
C#C[C@@]1(OC(F)(F)F)CCC[C@@H](C=O)CC1 C11H13F3O2
H -0.246 -3.021 -0.278
H -1.202 -1.026 1.561
H 1.785 -1.657 -0.822
C -0.155 -2.400 -2.266
H -1.674 1.484 1.370
C 0.891 -1.232 -0.361
H -1.975 -0.824 -1.385
C 0.356 2.538 0.044
H -2.424 -2.234 -0.477
H 1.814 0.642 -0.891
F 2.817 1.282 1.172
C 0.814 0.253 -0.717
H 0.617 4.708 -0.554
C 0.490 3.689 -0.283
C -1.347 0.871 0.530
C 1.859 1.289 2.105
F 1.752 2.542 2.544
H 1.031 -1.339 0.713
H -1.838 1.261 -0.364
C 0.153 1.122 0.366
O 0.695 0.782 1.679
C -1.687 -1.432 -0.525
O -0.925 -2.103 -3.146
C -1.770 -0.580 0.742
H 0.777 -2.948 -2.504
C -0.324 -2.062 -0.803
H 0.252 0.410 -1.640
H -2.809 -0.557 1.071
F 2.272 0.542 3.121

Rotational constants (GHz): 0.934, 0.328, 0.309

## CSc1ccc(S)nc1, C6H7NS2

16
CSc1ccc(S)nc1 C6H7NS2
H -1.351 -1.221 -1.122
H 2.044 1.143 -0.031
H 2.098 -3.445 -0.113
H -2.802 0.613 -0.249
H 0.450 -2.939 0.299
S -2.129 3.129 0.918
C 1.472 -2.596 0.151
H -1.095 3.898 1.273
C -1.109 1.830 0.309
S 1.561 -1.436 -1.232
C 0.974 0.994 -0.091
C -0.918 -0.327 -0.695
C -1.724 0.688 -0.216
H 1.848 -2.136 1.061
C 0.470 -0.185 -0.630
N 0.210 1.990 0.370

Rotational constants (GHz): 4.006, 0.549, 0.518

## CNCNCS[C@@H]1c2nocc2[C@H](CO)[C@@]1(Cl)S(C)(=O)=O, C11H18ClN3O4S2

39
CNCNCS[C@@H]1c2nocc2[C@H](CO)[C@@]1(Cl)S(C)(=O)=O C11H18ClN3O4S2
C 2.879 -0.854 -2.361
C 0.504 0.861 -0.519
O -2.690 2.350 0.314
H 1.056 -0.113 3.514
C -0.289 -1.105 1.435
H 0.071 -2.108 1.651
H -2.515 -0.733 -3.022
H -1.194 0.399 2.436
H -1.908 1.612 -4.417
C -0.745 1.308 -2.656
C 0.293 0.338 -1.988
H 1.239 1.666 -0.606
Cl -0.300 -1.342 -2.007
H -0.156 2.149 -3.038
O -2.763 0.106 -3.416
N -1.489 1.825 0.810
H 3.030 -0.715 -1.294
H 1.261 -2.979 5.684
C 0.066 -0.522 3.758
S 1.824 0.415 -2.975
C -1.523 1.746 -1.458
H -0.379 0.130 4.521
C -0.831 1.481 -0.261
O 2.407 1.689 -2.665
H -1.043 -1.151 0.655
H 2.179 -1.639 5.004
H -0.636 -2.260 4.480
S 1.200 -0.258 0.710
C 1.189 -1.951 5.335
H -0.955 0.132 -4.452
O 1.474 0.103 -4.328
N 0.265 -1.882 4.216
N -0.828 -0.526 2.622
H 3.808 -0.715 -2.911
H -3.580 2.637 -1.518
C -2.687 2.284 -1.036
C -1.581 0.763 -3.822
H 0.903 -1.316 6.183
H 2.443 -1.823 -2.576

Rotational constants (GHz): 0.365, 0.176, 0.141

## CC/C=C\C=N/S(C)(=O)=O, C6H11NO2S

21
CC/C=C\C=N/S(C)(=O)=O C6H11NO2S
O -1.743 -0.482 -2.370
H -0.684 2.266 2.631
H 0.625 2.474 3.798
H -0.686 -3.814 -2.293
O 0.526 -1.356 -2.832
C 0.956 1.534 0.508
H 1.033 0.460 2.371
C 1.218 1.457 1.977
C 0.030 -0.720 0.155
H 0.555 3.488 2.358
H 2.277 1.668 2.144
H 1.207 2.487 0.053
C 0.434 0.598 -0.304
S -0.734 -1.476 -2.163
H 0.297 0.829 -1.351
N -0.480 -1.684 -0.526
H -1.627 -3.041 -3.603
C -1.417 -3.050 -2.537
H 0.163 -0.940 1.210
H -2.329 -3.180 -1.964
C 0.378 2.482 2.738

Rotational constants (GHz): 3.336, 0.482, 0.475